Geometry, computed (isolated molecules, Å, at the energy minimum)

23
C10H10N2O
C 3.2143 -1.1688 1.4590
H -2.4439 2.2501 -2.8635
H -3.6967 2.4415 -0.2298
C -2.7147 1.8114 -1.9035
H 4.2229 -0.8770 1.7155
C -1.1196 0.0942 -0.7302
C 1.4591 -2.8141 1.4451
H -0.3869 -2.2064 0.5468
H -2.8650 3.6182 -0.9738
C 2.3831 -0.2676 0.8101
C -1.4817 1.2958 -1.2394
C 0.1868 0.3189 -0.2028
H 1.0957 -3.8019 1.6896
H 3.4060 -3.1432 2.2856
H -3.3698 0.9667 -2.1077
C 2.7559 -2.4443 1.7791
O -0.4919 2.1871 -1.0471
C 0.6230 -1.9123 0.7964
N 0.5613 1.5637 -0.3864
H -1.6946 -0.8133 -0.7372
C 1.0763 -0.6333 0.4752
H 2.7331 0.7228 0.5579
N -3.4527 2.8116 -1.1391

Structure: NCc1cc(-c2ccccc2)no1

28
C12H14BrF
C -0.3169 -1.5934 -2.9403
C -0.7614 1.2134 1.7779
C -0.1211 3.3856 1.0356
H 1.8102 -1.1840 -2.4261
C 1.2589 1.5170 0.5178
F -0.3672 4.7033 0.9635
H -1.3082 -1.5155 1.6966
C -1.0638 -1.5726 -0.4513
H -0.1996 -2.7454 1.1344
C -0.0684 -1.9715 -1.5101
H -0.0469 -2.3009 -3.7087
C 1.0192 2.8847 0.4380
H 1.4887 -1.0409 0.5782
H 0.6385 0.0976 -1.8718
C -1.0193 2.5754 1.7085
H 1.6973 3.5526 -0.0713
H -1.8936 3.0115 2.1682
C -0.5193 -1.7153 0.9707
C 0.3752 0.6673 1.1796
H -1.4472 0.5757 2.3182
Br 1.3835 -1.2339 3.0317
H 2.1493 1.1060 0.0603
H -1.3859 -0.5430 -0.6290
H 0.3949 -2.9388 -1.3557
C 0.6639 -0.8011 1.2428
H -1.9547 -2.1991 -0.5355
H -1.1985 -1.0056 -3.1509
C 0.7924 -0.9291 -2.1713

Structure: Fc1ccc([C@@H](Br)CCC2CC2)cc1

13
C4H4F4O
C 0.8342 -1.7406 -0.1957
F 0.3689 -2.9590 0.1646
H 0.9509 -1.7196 -1.2783
H -0.2861 -0.7032 1.3714
H 0.3658 0.7317 -1.3372
F 0.4697 2.4744 0.6993
O -1.2246 -0.4362 -0.5260
F -1.2996 2.6284 -0.5693
C -0.0939 -0.6791 0.3045
C -0.6358 1.8113 0.2808
F 2.0467 -1.5812 0.3883
C -0.2188 0.5679 -0.4390
H -1.2773 1.6053 1.1366

Structure: FC(F)[C@@H]1O[C@H]1C(F)F